**Effects of one substituent, calculated (gas phase, 298.15 K, ±0.5 kcal/mol)**

**Bond dissociation enthalpy**

substituent: molecule | product | bond dissociation enthalpy (kcal/mol)
- isopropyl: CSc1ncccc1C(C)C | CSc1ncc[c]c1C(C)C + [H] | 111.1
- ethyl: CCc1cccnc1SC | CCc1[c]ccnc1SC + [H] | 111.6
- dimethylamino: CSc1ncccc1N(C)C | CSc1ncc[c]c1N(C)C + [H] | 111.8
- H: CSc1ccccn1 (2-methylthiopyridine) | CSc1c[c]ccn1 + [H] | 112.0
- cyclopropyl: CSc1ncccc1C1CC1 | CSc1ncc[c]c1C1CC1 + [H] | 112.1
- hydroxymethyl: CSc1ncccc1CO | CSc1ncc[c]c1CO + [H] | 112.3
- phenyl: CSc1ncccc1-c1ccccc1 | CSc1ncc[c]c1-c1ccccc1 + [H] | 112.5
- amino: CSc1ncccc1N | CSc1ncc[c]c1N + [H] | 112.6
- formyl: CSc1ncccc1C=O | CSc1ncc[c]c1C=O + [H] | 112.6
- acetamido: CSc1ncccc1NC(C)=O | CSc1ncc[c]c1NC(C)=O + [H] | 112.8
- mercapto: CSc1ncccc1S | CSc1ncc[c]c1S + [H] | 112.8
- methoxycarbonyl: COC(=O)c1cccnc1SC | COC(=O)c1[c]ccnc1SC + [H] | 112.9
- carboxy: CSc1ncccc1C(=O)O | CSc1ncc[c]c1C(=O)O + [H] | 113.1
- bromo: CSc1ncccc1Br | CSc1ncc[c]c1Br + [H] | 113.3
- ethynyl: C#Cc1cccnc1SC | C#Cc1[c]ccnc1SC + [H] | 113.4
- trifluoromethyl: CSc1ncccc1C(F)(F)F | CSc1ncc[c]c1C(F)(F)F + [H] | 113.4
- chloro: CSc1ncccc1Cl | CSc1ncc[c]c1Cl + [H] | 113.8
- cyano: CSc1ncccc1C#N | CSc1ncc[c]c1C#N + [H] | 113.9
- hydroxy: CSc1ncccc1O | CSc1ncc[c]c1O + [H] | 114.3
- nitro: CSc1ncccc1[N+](=O)[O-] | CSc1ncc[c]c1[N+](=O)[O-] + [H] | 114.9

- formyl: CC(=O)COC(=O)C(N)C=O | CC(=O)COC(=O)[C](N)C=O + [H] | 68.6
- ethynyl: C#CC(N)C(=O)OCC(C)=O | C#C[C](N)C(=O)OCC(C)=O + [H] | 71.7
- acetyl: CC(=O)COC(=O)C(N)C(C)=O | CC(=O)COC(=O)[C](N)C(C)=O + [H] | 71.9
- carbamoyl: CC(=O)COC(=O)C(N)C(N)=O | CC(=O)COC(=O)[C](N)C(N)=O + [H] | 72.9
- cyano: CC(=O)COC(=O)C(N)C#N | CC(=O)COC(=O)[C](N)C#N + [H] | 73.7
- methoxycarbonyl: COC(=O)C(N)C(=O)OCC(C)=O | COC(=O)[C](N)C(=O)OCC(C)=O + [H] | 74.6
- phenyl: CC(=O)COC(=O)C(N)c1ccccc1 | CC(=O)COC(=O)[C](N)c1ccccc1 + [H] | 74.9
- carboxy: CC(=O)COC(=O)C(N)C(=O)O | CC(=O)COC(=O)[C](N)C(=O)O + [H] | 76.7
- mercapto: CC(=O)COC(=O)C(N)S | CC(=O)COC(=O)[C](N)S + [H] | 77.6
- cyclopropyl: CC(=O)COC(=O)C(N)C1CC1 | CC(=O)COC(=O)[C](N)C1CC1 + [H] | 78.0
- hydroxy: CC(=O)COC(=O)C(N)O | CC(=O)COC(=O)[C](N)O + [H] | 78.7
- aminomethyl: CC(=O)COC(=O)C(N)CN | CC(=O)COC(=O)[C](N)CN + [H] | 79.0
- methyl: CC(=O)COC(=O)C(C)N | C[C](N)C(=O)OCC(C)=O + [H] | 79.2
- benzyl: CC(=O)COC(=O)C(N)Cc1ccccc1 | CC(=O)COC(=O)[C](N)Cc1ccccc1 + [H] | 79.8
- isopropyl: CC(=O)COC(=O)C(N)C(C)C | CC(=O)COC(=O)[C](N)C(C)C + [H] | 80.7
- nitro: CC(=O)COC(=O)C(N)[N+](=O)[O-] | CC(=O)COC(=O)[C](N)[N+](=O)[O-] + [H] | 81.4
- trifluoromethyl: CC(=O)COC(=O)C(N)C(F)(F)F | CC(=O)COC(=O)[C](N)C(F)(F)F + [H] | 81.5
- methoxy: COC(N)C(=O)OCC(C)=O | CO[C](N)C(=O)OCC(C)=O + [H] | 82.3
- acetoxy: CC(=O)COC(=O)C(N)OC(C)=O | CC(=O)COC(=O)[C](N)OC(C)=O + [H] | 85.0
- fluoro: CC(=O)COC(=O)C(N)F | CC(=O)COC(=O)[C](N)F + [H] | 87.9

**Proton affinity**

substituent: molecule | product | proton affinity (kcal/mol)
- cyano: N#CCPCCl | N#CC[PH2+]CCl | 193.8
- cyanomethyl: N#CCCPCCl | N#CCC[PH2+]CCl | 204.1
- ethynyl: C#CCPCCl | C#CC[PH2+]CCl | 205.5
- methoxy: COCPCCl | COC[PH2+]CCl | 207.8
- H: CPCCl | C[PH2+]CCl | 208.4
- silyl: [SiH3]CPCCl | [SiH3]C[PH2+]CCl | 210.6
- phenyl: ClCPCc1ccccc1 | ClC[PH2+]Cc1ccccc1 | 212.7
- methoxymethyl: COCCPCCl | COCC[PH2+]CCl | 215.1
- acetamido: CC(=O)NCPCCl | CC(=O)NC[PH2+]CCl | 217.9